Conformers, calculated (gas phase, atoms numbered as in the SMILES, hydrogens last, from a machine-learned potential, ±0.1 kcal/mol)

**COCCCN**

conformer: shape, relative energy (kcal/mol)
1: C1-O2-C3-C4 -177°; O2-C3-C4-C5 67°; C3-C4-C5-N6 66°; C4-C5-N6-H16 -170°, 0.00
2: C1-O2-C3-C4 179°; O2-C3-C4-C5 56°; C3-C4-C5-N6 56°; C4-C5-N6-H16 -77°, 0.06
3: C1-O2-C3-C4 -180°; O2-C3-C4-C5 62°; C3-C4-C5-N6 -75°; C4-C5-N6-H16 48°; hydrogen bond N6-H···O2 2.23 Å, 0.26
4: C1-O2-C3-C4 -180°; O2-C3-C4-C5 63°; C3-C4-C5-N6 176°; C4-C5-N6-H16 63°, 0.46
5: C1-O2-C3-C4 -179°; O2-C3-C4-C5 -178°; C3-C4-C5-N6 -177°; C4-C5-N6-H16 -179°, 1.06

**CS(=O)(=O)[C@@H](Cl)CC[N+](=O)[O-]**

1: C1-S2-C5-Cl6 53°; S2-C5-C7-C8 65°; C5-C7-C8-N9 65°; C7-C8-N9-O10 -178°, 0.00
2: C1-S2-C5-Cl6 57°; S2-C5-C7-C8 175°; C5-C7-C8-N9 -68°; C7-C8-N9-O10 81°, 0.19
3: C1-S2-C5-Cl6 62°; S2-C5-C7-C8 -62°; C5-C7-C8-N9 -166°; C7-C8-N9-O10 -131°, 1.25
4: C1-S2-C5-Cl6 56°; S2-C5-C7-C8 175°; C5-C7-C8-N9 -177°; C7-C8-N9-O10 -87°, 1.94
5: C1-S2-C5-Cl6 -58°; S2-C5-C7-C8 170°; C5-C7-C8-N9 -69°; C7-C8-N9-O10 84°, 2.01

**C#CC1CCC1 (ethynylcyclobutane)**

1: differs in other angles, 0.00
2: differs in other angles, 0.86

**CC(=O)N[C@@H]1C[C@@H](C(=O)O)OC1=O**

1: C1-C2-N4-C5 -172°; C2-N4-C5-C6 -72°; C6-C7-C8-O9 88°; C7-C8-O10-H22 176°, 0.00
2: C1-C2-N4-C5 -171°; C2-N4-C5-C6 -73°; C6-C7-C8-O9 -93°; C7-C8-O10-H22 -177°, 0.64
3: C1-C2-N4-C5 170°; C2-N4-C5-C6 67°; C6-C7-C8-O9 79°; C7-C8-O10-H22 176°, 1.55
4: C1-C2-N4-C5 -172°; C2-N4-C5-C6 -72°; C6-C7-C8-O9 -54°; C7-C8-O10-H22 0°, 2.33

**CC(=O)N[C@@H]1C[C@H](C(=O)O)OC1=O**

1: C1-C2-N4-C5 171°; C2-N4-C5-C6 69°; C6-C7-C8-O9 108°; C7-C8-O10-H22 4°; hydrogen bond O10-H···O3 1.83 Å, 0.00
2: C1-C2-N4-C5 -172°; C2-N4-C5-C6 -74°; C6-C7-C8-O9 93°; C7-C8-O10-H22 177°, 1.00
3: C1-C2-N4-C5 -171°; C2-N4-C5-C6 -77°; C6-C7-C8-O9 66°; C7-C8-O10-H22 -3°, 1.33
4: C1-C2-N4-C5 -171°; C2-N4-C5-C6 -76°; C6-C7-C8-O9 27°; C7-C8-O10-H22 -178°, 1.80

**CC(=O)O[C@@H](F)Cc1ccc(F)cc1**

1: C1-C2-O4-C5 -179°; C2-O4-C5-F6 87°; O4-C5-C7-C8 67°; C5-C7-C8-C9 90°, 0.00
2: C1-C2-O4-C5 -176°; C2-O4-C5-F6 86°; O4-C5-C7-C8 68°; C5-C7-C8-C9 84°, 0.07
3: C1-C2-O4-C5 -176°; C2-O4-C5-F6 82°; O4-C5-C7-C8 179°; C5-C7-C8-C9 82°, 0.58
4: C1-C2-O4-C5 -176°; C2-O4-C5-F6 81°; O4-C5-C7-C8 -56°; C5-C7-C8-C9 -84°, 0.86
5: C1-C2-O4-C5 -176°; C2-O4-C5-F6 153°; O4-C5-C7-C8 177°; C5-C7-C8-C9 -91°, 1.14